# Calculated bond lengths and angles of C[C@@H](c1c[nH]c2c3c(ccc12)CCC3)[C@@H]1CCC[C@H](S(N)(=O)=O)S1 (isolated molecules, atoms numbered as in the SMILES, hydrogens last)

| bond | length (Å) |
| --- | --- |
| C1-C2 | 1.530 |
| C2-C3 | 1.500 |
| C3:C4 | 1.367 |
| C4:N5 | 1.379 |
| N5:C6 | 1.372 |
| C6:C7 | 1.392 |
| C7:C8 | 1.385 |
| C8:C9 | 1.404 |
| C9:C10 | 1.385 |
| C10:C11 | 1.407 |
| C8-C12 | 1.509 |
| C12-C13 | 1.539 |
| C13-C14 | 1.541 |
| C2-C15 | 1.541 |
| C15-C16 | 1.523 |
| C16-C17 | 1.524 |
| C17-C18 | 1.525 |
| C18-C19 | 1.522 |
| C19-S20 | 1.785 |
| S20-N21 | 1.640 |
| S20=O22 | 1.429 |
| S20=O23 | 1.427 |
| C19-S24 | 1.810 |
| C11:C3 | 1.442 |
| S24-C15 | 1.825 |
| C11:C6 | 1.414 |
| C14-C7 | 1.504 |
| C1-H25 | 1.090 |
| C1-H26 | 1.089 |
| C1-H27 | 1.088 |
| C2-H28 | 1.095 |
| C4-H29 | 1.077 |
| N5-H30 | 1.001 |
| C9-H31 | 1.082 |
| C10-H32 | 1.081 |
| C12-H33 | 1.094 |
| C12-H34 | 1.089 |
| C13-H35 | 1.088 |
| C13-H36 | 1.090 |
| C14-H37 | 1.091 |
| C14-H38 | 1.094 |
| C15-H39 | 1.094 |
| C16-H40 | 1.094 |
| C16-H41 | 1.092 |
| C17-H42 | 1.094 |
| C17-H43 | 1.090 |
| C18-H44 | 1.091 |
| C18-H45 | 1.091 |
| C19-H46 | 1.093 |
| N21-H47 | 1.009 |
| N21-H48 | 1.009 |

| angle | value (degrees) |
| --- | --- |
| C1-C2-C3 | 110.9 |
| C1-C2-C15 | 112.6 |
| C3-C2-C15 | 110.6 |
| C2-C3-C4 | 125.6 |
| C2-C3-C11 | 128.0 |
| C4-C3-C11 | 106.4 |
| C3-C4-N5 | 110.1 |
| C4-N5-C6 | 108.9 |
| N5-C6-C7 | 130.5 |
| N5-C6-C11 | 107.8 |
| C7-C6-C11 | 121.7 |
| C6-C7-C8 | 118.0 |
| C6-C7-C14 | 130.5 |
| C8-C7-C14 | 111.5 |